## Acidities of CC(C)C1CCC(N)C1 (computed, gas phase, 298.15 K, ±0.5 kcal/mol)

ion formed	atom	deprotonation enthalpy (kcal/mol)
CC(C)C1CCC([NH-])C1	N	393.7